Electron affinities of radicals, calculated (gas phase, 298.15 K, from a machine-learned potential, ±0.5 kcal/mol)

radical: anion, electron affinity (kcal/mol)
- C[N]C(=O)NC[N+](=O)[O-]: C[N-]C(=O)NC[N+](=O)[O-], 68.2
- CNC(=O)[N]C[N+](=O)[O-]: CNC(=O)[N-]C[N+](=O)[O-], 75.5